Relaxed molecules, calculated positions (Å). Atoms in the order of the SMILES, hydrogens last

C/C=C/CC(F)(F)F

Positions:
C1 -2.41 0.44 -0.80
C2 -1.29 -0.12 0.01
C3 -0.03 -0.20 -0.42
C4 1.09 -0.77 0.40
C5 2.17 0.24 0.68
F6 1.72 1.28 1.38
F7 2.71 0.72 -0.45
F8 3.17 -0.31 1.38
H9 -2.89 1.27 -0.27
H10 -3.18 -0.31 -0.97
H11 -2.06 0.80 -1.76
H12 -1.52 -0.48 1.00
H13 0.23 0.16 -1.41
H14 0.72 -1.13 1.36
H15 1.57 -1.60 -0.11

C2=C3 E: C1 and C4 on opposite sides

C=CC[C@H]1C[C@H]1/C=C\C1CC1

Positions:
C1 -0.97 0.41 -2.61
C2 0.17 1.05 -2.87
C3 1.52 0.71 -2.30
C4 1.56 -0.57 -1.51
C5 2.58 -0.75 -0.43
C6 1.12 -0.63 -0.06
C7 0.63 0.57 0.64
C8 -0.39 0.61 1.50
C9 -1.23 -0.51 1.94
C10 -2.69 -0.25 2.24
C11 -1.73 -0.53 3.36
H12 -1.00 -0.44 -1.94
H13 -1.90 0.72 -3.06
H14 0.14 1.91 -3.54
H15 1.86 1.55 -1.68
H16 2.24 0.65 -3.12
H17 1.33 -1.45 -2.09
H18 3.20 0.10 -0.19
H19 3.06 -1.71 -0.31
H20 0.64 -1.56 0.22
H21 1.15 1.49 0.43
H22 -0.63 1.57 1.95
H23 -1.01 -1.48 1.51
H24 -3.03 0.77 2.12
H25 -3.40 -1.01 1.97
H26 -1.80 -1.49 3.86
H27 -1.44 0.29 3.99

C7=C8 Z: C6 and C9 on the same side

C=CC/C=C/COC=C

Positions:
C1 0.19 -1.47 -4.04
C2 -0.19 -1.53 -2.76
C3 -1.10 -0.53 -2.10
C4 -0.42 0.17 -0.96
C5 -0.80 0.09 0.31
C6 -0.10 0.80 1.42
O7 0.28 -0.17 2.39
C8 0.89 0.31 3.49
C9 1.19 1.58 3.77
H10 0.86 -2.20 -4.46
H11 -0.17 -0.69 -4.69
H12 0.20 -2.32 -2.12
H13 -1.44 0.19 -2.84
H14 -1.99 -1.05 -1.72
H15 0.46 0.75 -1.22
H16 -1.66 -0.50 0.59
H17 0.78 1.33 1.05
H18 -0.76 1.53 1.90
H19 1.12 -0.50 4.17
H20 1.68 1.79 4.71
H21 0.97 2.40 3.11

C4=C5 E: C3 and C6 on opposite sides

CC[C@H]1C=C1c1ccc(C)cc1

Positions:
C1 2.22 1.83 1.87
C2 2.31 2.43 0.48
C3 2.25 1.41 -0.64
C4 2.75 0.00 -0.47
C5 1.46 0.14 -0.50
C6 0.13 -0.42 -0.47
C7 -0.98 0.42 -0.58
C8 -2.27 -0.11 -0.56
C9 -2.48 -1.49 -0.44
C10 -3.87 -2.05 -0.40
C11 -1.36 -2.32 -0.33
C12 -0.08 -1.80 -0.35
H13 1.28 1.29 2.00
H14 2.27 2.61 2.63
H15 3.03 1.13 2.05
H16 3.25 3.00 0.38
H17 1.51 3.16 0.34
H18 2.32 1.85 -1.63
H19 3.62 -0.63 -0.39
H20 -0.83 1.48 -0.68
H21 -3.12 0.55 -0.65
H22 -3.89 -3.06 -0.81
H23 -4.23 -2.11 0.63
H24 -4.56 -1.44 -0.96
H25 -1.50 -3.39 -0.24
H26 0.78 -2.46 -0.27